**Enthalpies of isomers (calculated, isolated molecules, 298.15 K)**

**C21H27NO2 (±1 kcal/mol)**

isomer: ΔH relative to the lowest isomer listed (kcal/mol)
CCc1ccc(C(=O)n2ccc(C)c2[C@@H](O)C2CCCCC2)cc1: 0.0
Cc1cnc2cc(CCO)ccc2c1CO[C@@H]1CC[C@H]2CCC[C@H]21: 11.6
CC(C)(C)c1ccccc1COC1([C@@H](O)c2ccccn2)CCC1: 38.0
CC[C@@]1(C(=O)c2ccccc2O)CN[C@H](C#CC2CCCCC2)C1: 40.6

**C10H15F3N2O (±0.3 kcal/mol)**

C=C[C@@]1(OC(F)(F)F)CN[C@H]2CNCC[C@@H]21: 0.0
C=C[C@@]1(OC(F)(F)F)CN[C@@H]2CNCC[C@@H]21: 0.4
C=C[C@@]1(OC(F)(F)F)CN[C@H]2CNCC[C@H]21: 0.6
C=C[C@@]1(OC(F)(F)F)CN[C@@H]2CNCC[C@H]21: 0.7

**C13H12O2 (±0.7 kcal/mol)**

Cc1ccc(C(=O)Cc2ccco2)cc1: 0.0
O=C(CCc1ccccc1)c1ccco1: 1.8
O=C(Cc1ccccc1)Cc1ccco1: 2.5

**C12H12O3 (±0.7 kcal/mol)**

Cc1ccc([C@@H]2C(=O)OC[C@H]2C=O)cc1: 0.0
C=C(/C=C/C(=O)OC)Oc1ccccc1: 25.3
C=CCC(=O)C(=O)c1ccc(OC)cc1: 31.2

**C8H7NS (±0.2 kcal/mol)**

C/C(C#N)=C/c1cccs1: 0.0
C/C(C#N)=C\c1cccs1: 1.6

**C13H29N5O5S (±0.3 kcal/mol)**

CC(C)(C)N(N)[C@@H]1CCC[C@@H](OCS(N)(=O)=O)[C@](NN)(C(=O)O)C1: 0.0
CC(C)(C)N(N)[C@@H]1CCC[C@H](OCS(N)(=O)=O)[C@](NN)(C(=O)O)C1: 2.0
CC(C)(C)N(N)[C@@H]1CCC[C@H](OCS(N)(=O)=O)[C@@](NN)(C(=O)O)C1: 3.6
CC(C)(C)N(N)[C@@H]1CCC[C@@H](OCS(N)(=O)=O)[C@@](NN)(C(=O)O)C1: 4.0